Isomers, computed (gas phase, 298.15 K)

C9H10F2O2 (±2 kJ/mol):

isomer: enthalpy above the lowest of these (kJ/mol)
- O[C@@H](CC(F)F)Oc1ccccc1: 0
- CO[C@@H](O)c1cccc(C(F)F)c1: 28
- CO[C@@](O)(CF)c1ccc(F)cc1: 41
- COc1c(CO)cccc1C(F)F: 60
- COC(=O)/C=C/C=C/C=C/C(F)F: 101
- C=C[C@@H](OC(=O)CC#CC)C(F)F: 189

C9H12O3 (±0.9 kJ/mol):

- C=C/C=C(\CO)C(=O)CC(C)=O: 0
- C=C/C=C(/CO)C(=O)CC(C)=O: 12

C11H12N2O3 (±3 kJ/mol):

- COc1ccc([C@@H]2C(=O)NC(=O)[C@H]2N)cc1: 0
- O=Cc1ccccc1NC(=O)N[C@@H]1CCO1: 79

C15H13F (±1.1 kJ/mol):

- Cc1cccc(/C=C/c2ccc(F)cc2)c1: 0
- Cc1cccc(/C=C\c2ccc(F)cc2)c1: 11